Proton affinities of C=C(C)BCCC#N, calculated (gas phase, 298.15 K, machine-learned potential, ±0.02 eV):

ion formed,atom,proton affinity (eV)
C=C(C)BCCC#[NH+],N,8.410